Electron affinities of radicals (calculated, isolated molecules, 298.15 K, from a machine-learned potential, ±3 kJ/mol)

{"radical": "c1cc2c(c([N]C3CCCCO3)c1)CCC2", "anion": "c1cc2c(c([N-]C3CCCCO3)c1)CCC2", "electron_affinity_kj_per_mol": 181}